Enthalpies of homolysis, calculated (isolated molecules, 298.15 K, machine-learned potential, ±1.8 kJ/mol)

**NCSCC=O**

bond: radicals formed, enthalpy of homolysis (kJ/mol)
N-H: [NH]CSCC=O + [H], 428.8
C-H: NCSC[C]=O + [H], 380.0
C-H: N[CH]SCC=O + [H], 379.1
C-H: NCS[CH]C=O + [H], 341.3
C-N: [NH2] + [CH2]SCC=O, 340.8
C-C: [CH2]SCN + [CH]=O, 321.2
C-S: [CH2]N + O=CC[S], 293.8
C-S: NC[S] + [CH2]C=O, 284.1

**NCSCCO**

O-H: NCSCC[O] + [H], 452.2
N-H: [NH]CSCCO + [H], 418.4
C-O: [CH2]CSCN + [OH], 404.6
C-H: NCS[CH]CO + [H], 398.7
C-H: NCSC[CH]O + [H], 387.3
C-H: N[CH]SCCO + [H], 380.2
C-C: [CH2]SCN + [CH2]O, 344.1
C-N: [NH2] + [CH2]SCCO, 341.9
C-S: NC[S] + [CH2]CO, 323.8
C-S: [CH2]N + OCC[S], 293.1

**NCSCN**

N-H: [NH]CSCN + [H], 424.5
C-H: N[CH]SCN + [H], 377.3
C-N: [NH2] + [CH2]SCN, 332.2
C-S: [CH2]N + NC[S], 284.8